Molecules relaxed and distorted: calculated positions (Å); atoms in the order of the SMILES, hydrogens last

CP(C)/C=C/C=C\C=C\C=O:

5479 meV higher:
Positions:
C1 -2.397 -1.428 2.855
P2 -1.477 -0.003 2.547
C3 -0.639 0.633 3.814
C4 0.020 -0.561 1.386
C5 0.164 -0.184 0.099
C6 1.293 -0.532 -0.731
C7 1.605 -0.397 -1.838
C8 0.822 0.566 -2.692
C9 1.305 0.803 -3.986
C10 0.496 1.880 -4.717
O11 0.659 2.087 -5.920
H12 -2.756 -1.879 1.977
H13 -1.476 -2.008 3.258
H14 -2.861 -1.188 3.813
H15 -1.265 0.703 4.581
H16 0.145 1.338 3.694
H17 0.078 -0.271 4.203
H18 0.565 -1.356 1.909
H19 -0.514 0.549 -0.256
H20 1.902 -1.449 -0.203
H21 2.395 -0.816 -2.445
H22 0.040 1.084 -2.342
H23 2.104 0.445 -4.548
H24 -0.350 2.348 -4.344

Relaxed:
Positions:
C1 -2.190 -1.476 2.908
P2 -1.442 0.109 2.347
C3 -0.534 0.535 3.888
C4 -0.062 -0.565 1.383
C5 0.177 -0.186 0.115
C6 1.263 -0.729 -0.675
C7 1.569 -0.396 -1.949
C8 0.867 0.572 -2.759
C9 1.212 0.868 -4.026
C10 0.464 1.866 -4.790
O11 0.723 2.182 -5.931
H12 -2.657 -1.978 2.062
H13 -1.448 -2.140 3.353
H14 -2.962 -1.264 3.647
H15 -1.255 0.779 4.669
H16 0.089 1.411 3.717
H17 0.091 -0.288 4.233
H18 0.591 -1.308 1.842
H19 -0.477 0.552 -0.333
H20 1.880 -1.472 -0.183
H21 2.412 -0.889 -2.420
H22 0.021 1.094 -2.326
H23 2.046 0.386 -4.522
H24 -0.380 2.334 -4.251

C=CO[C@H](/C=C/c1ccc([N+](=O)[O-])cc1)C(C)=O:

Relaxed:
Positions:
C1 -1.999 3.291 3.054
C2 -1.786 3.198 1.742
O3 -1.241 2.156 1.058
C4 -0.799 1.068 1.839
C5 0.030 0.151 0.994
C6 0.261 0.332 -0.309
C7 1.063 -0.558 -1.155
C8 1.509 -0.088 -2.394
C9 2.286 -0.879 -3.228
C10 2.606 -2.160 -2.808
N11 3.419 -3.010 -3.683
O12 3.787 -2.539 -4.750
O13 3.680 -4.139 -3.293
C14 2.171 -2.668 -1.593
C15 1.399 -1.863 -0.774
C16 -1.961 0.234 2.404
C17 -3.229 0.191 1.603
O18 -1.789 -0.391 3.425
H19 -1.754 2.515 3.763
H20 -2.439 4.199 3.432
H21 -2.050 3.990 1.058
H22 -0.210 1.418 2.691
H23 0.434 -0.699 1.530
H24 -0.142 1.216 -0.787
H25 1.248 0.915 -2.704
H26 2.639 -0.523 -4.183
H27 2.433 -3.677 -1.312
H28 1.040 -2.263 0.165
H29 -3.725 1.160 1.662
H30 -3.878 -0.581 2.001
H31 -3.002 0.004 0.554

711 meV higher:
Positions:
C1 -1.999 3.291 3.054
C2 -1.818 3.293 1.659
O3 -1.241 2.156 1.058
C4 -0.799 1.068 1.839
C5 0.030 0.151 0.994
C6 0.261 0.332 -0.309
C7 1.063 -0.558 -1.155
C8 1.509 -0.088 -2.394
C9 2.286 -0.879 -3.228
C10 2.606 -2.160 -2.808
N11 3.419 -3.010 -3.683
O12 3.787 -2.539 -4.750
O13 3.680 -4.139 -3.293
C14 2.171 -2.668 -1.593
C15 1.399 -1.863 -0.774
C16 -1.961 0.234 2.404
C17 -3.229 0.191 1.603
O18 -1.789 -0.391 3.425
H19 -1.754 2.515 3.763
H20 -2.439 4.199 3.432
H21 -2.050 3.990 1.058
H22 -0.210 1.418 2.691
H23 0.434 -0.699 1.530
H24 -0.142 1.216 -0.787
H25 1.248 0.915 -2.704
H26 2.639 -0.523 -4.183
H27 2.433 -3.677 -1.312
H28 1.040 -2.263 0.165
H29 -3.725 1.160 1.662
H30 -3.878 -0.581 2.001
H31 -3.002 0.004 0.554

C=C/C=C(/CC#N)C(=O)[N+](=O)[O-]:

Relaxed:
Positions:
C1 -0.766 2.738 -0.735
C2 -0.604 1.414 -0.870
C3 0.012 0.660 0.204
C4 0.276 -0.659 0.340
C5 0.962 -1.229 1.567
C6 1.289 -0.212 2.561
N7 1.538 0.615 3.329
C8 -0.027 -1.729 -0.612
O9 0.249 -2.883 -0.478
N10 -0.772 -1.349 -1.870
O11 -0.093 -1.106 -2.851
O12 -1.987 -1.334 -1.791
H13 -1.219 3.327 -1.516
H14 -0.446 3.253 0.162
H15 -0.932 0.942 -1.782
H16 0.318 1.279 1.041
H17 0.325 -1.984 2.030
H18 1.877 -1.742 1.273

1169 meV higher:
Positions:
C1 -0.767 2.682 -0.734
C2 -0.578 1.415 -0.881
C3 -0.036 0.659 0.249
C4 0.318 -0.622 0.283
C5 0.991 -1.201 1.582
C6 1.320 -0.259 2.583
N7 1.551 0.611 3.427
C8 -0.058 -1.749 -0.556
O9 0.220 -2.973 -0.484
N10 -0.804 -1.395 -1.816
O11 -0.069 -1.047 -2.813
O12 -2.004 -1.357 -1.814
H13 -1.257 3.335 -1.495
H14 -0.449 3.259 0.220
H15 -0.988 0.948 -1.745
H16 0.334 1.227 1.056
H17 0.325 -1.965 2.105
H18 1.885 -1.765 1.363

C=C(CO/C=C/C(C)C)[N+](=O)[O-]:

1633 meV higher:
Positions:
C1 2.607 2.505 -1.961
C2 2.216 1.128 -1.977
C3 1.182 0.469 -1.129
O4 0.729 1.485 -0.210
C5 -0.274 0.960 0.649
C6 -0.782 -0.281 0.710
C7 -1.832 -0.570 1.751
C8 -3.080 -1.082 1.009
C9 -1.183 -1.651 2.654
N10 2.858 0.323 -2.942
O11 3.708 0.781 -3.744
O12 2.451 -0.794 -3.053
H13 3.261 2.821 -2.649
H14 2.116 3.062 -1.211
H15 0.444 0.020 -1.735
H16 1.690 -0.321 -0.568
H17 -0.577 1.748 1.268
H18 -0.373 -1.045 0.059
H19 -2.011 0.263 2.318
H20 -2.768 -1.973 0.430
H21 -3.411 -0.403 0.368
H22 -3.764 -1.358 1.666
H23 -0.937 -2.597 2.110
H24 -0.384 -1.360 3.173
H25 -1.955 -1.933 3.403

Relaxed:
Positions:
C1 2.601 2.450 -1.960
C2 2.227 1.180 -2.020
C3 1.220 0.489 -1.158
O4 0.717 1.442 -0.253
C5 -0.227 0.977 0.615
C6 -0.719 -0.259 0.702
C7 -1.764 -0.633 1.712
C8 -3.039 -1.107 1.016
C9 -1.240 -1.713 2.656
N10 2.841 0.304 -3.026
O11 3.674 0.766 -3.788
O12 2.460 -0.862 -3.027
H13 3.343 2.830 -2.644
H14 2.153 3.094 -1.222
H15 0.416 0.077 -1.774
H16 1.684 -0.345 -0.627
H17 -0.557 1.774 1.267
H18 -0.378 -1.047 0.041
H19 -2.003 0.257 2.301
H20 -2.830 -1.980 0.396
H21 -3.450 -0.329 0.374
H22 -3.798 -1.390 1.747
H23 -0.995 -2.618 2.099
H24 -0.341 -1.380 3.173
H25 -1.991 -1.973 3.402

CC(=O)Nc1ccc(CC(=O)O)s1:

Relaxed:
Positions:
C1 4.002 -1.940 0.339
C2 2.561 -1.515 0.448
O3 1.704 -2.214 0.956
N4 2.275 -0.276 -0.050
C5 1.013 0.318 -0.034
C6 0.731 1.572 -0.501
C7 -0.644 1.895 -0.355
C8 -1.369 0.890 0.214
C9 -2.832 0.873 0.501
C10 -3.649 0.112 -0.518
O11 -3.243 -0.412 -1.517
O12 -4.953 0.097 -0.158
S13 -0.386 -0.477 0.586
H14 4.032 -2.956 -0.045
H15 4.592 -1.290 -0.303
H16 4.437 -1.944 1.336
H17 3.015 0.259 -0.465
H18 1.474 2.228 -0.927
H19 -1.076 2.837 -0.661
H20 -3.052 0.446 1.480
H21 -3.216 1.893 0.525
H22 -5.415 -0.397 -0.847

2756 meV higher:
Positions:
C1 3.985 -1.867 0.269
C2 2.530 -1.512 0.431
O3 1.669 -2.215 1.011
N4 2.248 -0.273 -0.001
C5 1.000 0.297 -0.040
C6 0.690 1.643 -0.504
C7 -0.664 1.917 -0.391
C8 -1.312 0.887 0.212
C9 -2.851 0.788 0.561
C10 -3.621 0.085 -0.630
O11 -3.233 -0.423 -1.517
O12 -4.881 0.101 -0.191
S13 -0.325 -0.472 0.575
H14 3.949 -2.961 -0.013
H15 4.508 -1.267 -0.243
H16 4.450 -1.996 1.390
H17 2.948 0.223 -0.515
H18 1.418 2.203 -0.906
H19 -1.051 2.889 -0.692
H20 -3.009 0.429 1.537
H21 -3.139 1.931 0.508
H22 -5.422 -0.455 -0.978

C[S@](=O)[C@H](N)C(=O)NCBr:

544 meV higher:
Positions:
C1 2.493 0.031 -1.577
S2 1.606 0.111 -0.024
O3 1.630 -1.278 0.531
C4 -0.069 0.304 -0.780
N5 -0.119 1.526 -1.525
C6 -1.117 0.288 0.336
O7 -1.938 1.179 0.429
N8 -1.064 -0.789 1.163
C9 -1.893 -0.842 2.308
Br10 -1.134 0.127 3.847
H11 3.751 -0.146 -1.276
H12 2.120 -0.823 -2.141
H13 2.356 0.966 -2.111
H14 -0.182 -0.599 -1.388
H15 -0.316 1.364 -2.499
H16 -0.850 2.112 -1.136
H17 -0.209 -1.339 1.137
H18 -2.015 -1.861 2.649
H19 -2.840 -0.358 2.109

Relaxed:
Positions:
C1 2.493 0.031 -1.577
S2 1.606 0.111 -0.024
O3 1.630 -1.278 0.531
C4 -0.069 0.304 -0.780
N5 -0.119 1.526 -1.525
C6 -1.117 0.288 0.336
O7 -1.938 1.179 0.429
N8 -1.064 -0.789 1.163
C9 -1.893 -0.842 2.308
Br10 -1.134 0.127 3.847
H11 3.541 -0.117 -1.326
H12 2.120 -0.823 -2.141
H13 2.356 0.966 -2.111
H14 -0.182 -0.599 -1.388
H15 -0.316 1.364 -2.499
H16 -0.850 2.112 -1.136
H17 -0.209 -1.339 1.137
H18 -2.015 -1.861 2.649
H19 -2.840 -0.358 2.109

S=C=NCCCl:

Relaxed:
Positions:
S1 -3.365 -0.615 0.702
C2 -1.862 -0.156 0.799
N3 -0.732 0.179 0.990
C4 0.442 0.652 0.320
C5 1.032 -0.397 -0.599
Cl6 -0.072 -0.770 -1.941
H7 1.186 0.908 1.072
H8 0.198 1.552 -0.246
H9 1.217 -1.324 -0.064
H10 1.959 -0.030 -1.031

1563 meV higher:
Positions:
S1 -3.365 -0.615 0.702
C2 -1.726 -0.116 0.822
N3 -0.732 0.179 0.990
C4 0.442 0.652 0.320
C5 1.032 -0.397 -0.599
Cl6 -0.072 -0.770 -1.941
H7 1.186 0.908 1.072
H8 0.198 1.552 -0.246
H9 1.217 -1.324 -0.064
H10 1.959 -0.030 -1.031